## Bond lengths and angles, calculated (isolated molecules, atoms numbered as in the SMILES, hydrogens last)

### C#CCC(=O)O/N=C/CCO

bond: length (Å)
C1#C2: 1.204
C2-C3: 1.460
C3-C4: 1.518
C4=O5: 1.194
C4-O6: 1.363
O6-N7: 1.417
N7=C8: 1.272
C8-C9: 1.493
C9-C10: 1.521
C10-O11: 1.412

angle: value (degrees)
C1-C2-C3: 179.1
C2-C3-C4: 112.7
C3-C4-O5: 123.9
C3-C4-O6: 118.0
O5-C4-O6: 118.0
C4-O6-N7: 113.7
O6-N7-C8: 109.5
N7-C8-C9: 119.6
C8-C9-C10: 114.3
C9-C10-O11: 112.6

### C#CCC(=O)O/N=C/NC(C)=O

bond: length (Å)
C1#C2: 1.203
C2-C3: 1.455
C3-C4: 1.517
C4=O5: 1.189
C4-O6: 1.367
O6-N7: 1.415
N7=C8: 1.275
C8-N9: 1.376
N9-C10: 1.383
C10-C11: 1.504
C10=O12: 1.210

angle: value (degrees)
C1-C2-C3: 179.3
C2-C3-C4: 113.0
C3-C4-O5: 127.4
C3-C4-O6: 106.9
O5-C4-O6: 125.7
C4-O6-N7: 112.1
O6-N7-C8: 107.8
N7-C8-N9: 118.3
C8-N9-C10: 122.1
N9-C10-C11: 114.1
N9-C10-O12: 121.7
C11-C10-O12: 124.2

### C#CCC(=O)O/N=C\NC(C)=O

bond: length (Å)
C1#C2: 1.203
C2-C3: 1.456
C3-C4: 1.513
C4=O5: 1.192
C4-O6: 1.371
O6-N7: 1.424
N7=C8: 1.280
C8-N9: 1.369
N9-C10: 1.390
C10-C11: 1.503
C10=O12: 1.208

angle: value (degrees)
C1-C2-C3: 178.6
C2-C3-C4: 112.0
C3-C4-O5: 126.4
C3-C4-O6: 116.3
O5-C4-O6: 117.3
C4-O6-N7: 114.3
O6-N7-C8: 108.0
N7-C8-N9: 125.7
C8-N9-C10: 121.7
N9-C10-C11: 114.0
N9-C10-O12: 121.5
C11-C10-O12: 124.4

### C#CCC(=O)O/N=C\S(C)(=O)=O

bond: length (Å)
C1#C2: 1.204
C2-C3: 1.460
C3-C4: 1.514
C4=O5: 1.187
C4-O6: 1.377
O6-N7: 1.400
N7=C8: 1.272
C8-S9: 1.797
S9-C10: 1.761
S9=O11: 1.428
S9=O12: 1.431

angle: value (degrees)
C1-C2-C3: 179.2
C2-C3-C4: 113.1
C3-C4-O5: 126.4
C3-C4-O6: 108.3
O5-C4-O6: 125.3
C4-O6-N7: 112.3
O6-N7-C8: 110.6
N7-C8-S9: 128.6
C8-S9-C10: 104.4
C8-S9-O11: 108.5
C8-S9-O12: 104.1
C10-S9-O11: 109.3
C10-S9-O12: 108.3
O11-S9-O12: 120.9

### C#CCC(=O)O/N=C/[N+](=O)[O-]

bond: length (Å)
C1#C2: 1.203
C2-C3: 1.456
C3-C4: 1.512
C4=O5: 1.185
C4-O6: 1.397
O6-N7: 1.383
N7=C8: 1.265
C8-N9: 1.462
N9=O10: 1.214
N9-O11: 1.225

angle: value (degrees)
C1-C2-C3: 178.7
C2-C3-C4: 111.6
C3-C4-O5: 127.5
C3-C4-O6: 116.2
O5-C4-O6: 116.3
C4-O6-N7: 113.4
O6-N7-C8: 109.7
N7-C8-N9: 116.9
C8-N9-O10: 119.3
C8-N9-O11: 114.0
O10-N9-O11: 126.7

### C#CCC(=O)O/N=C/c1ccc(C(F)(F)F)cc1

bond: length (Å)
C1#C2: 1.204
C2-C3: 1.460
C3-C4: 1.517
C4=O5: 1.191
C4-O6: 1.365
O6-N7: 1.410
N7=C8: 1.277
C8-C9: 1.464
C9:C10: 1.400
C10:C11: 1.382
C11:C12: 1.396
C12-C13: 1.500
C13-F14: 1.335
C13-F15: 1.338
C13-F16: 1.340
C12:C17: 1.386
C17:C18: 1.391
C18:C9: 1.392

angle: value (degrees)
C1-C2-C3: 179.2
C2-C3-C4: 113.2
C3-C4-O5: 125.4
C3-C4-O6: 108.9
O5-C4-O6: 125.7
C4-O6-N7: 112.4
O6-N7-C8: 108.6
N7-C8-C9: 119.8
C8-C9-C10: 121.6
C8-C9-C18: 118.7
C10-C9-C18: 119.7
C9-C10-C11: 119.9
C10-C11-C12: 120.0
C11-C12-C13: 118.6